## Reaction energies (computed, gas phase, 298.15 K, ±0.6 kcal/mol)

reaction: type | reaction enthalpy (kcal/mol) | Gibbs energy of reaction (kcal/mol)
- O=Cc1cncc(Cc2ccccc2)c1 + methane (C) → formaldehyde (C=O) + Cc1cncc(Cc2ccccc2)c1: exchange of groups with methane | 11.4 | 9.3
- O=C(O)COC(=O)CN[N+](=O)[O-] → COC(=O)CN[N+](=O)[O-] + carbon dioxide (O=C=O): loss of carbon dioxide | -7.7 | -18.9
- CCC(Cl)CC(=O)O + methanol (CO) → CCC(Cl)CC(=O)OC + water (O): esterification with methanol | -5.1 | -3.8
- c1nc(C2CC2)co1 + nitric acid (O[N+](=O)[O-]) → O=[N+]([O-])c1ocnc1C1CC1 + water (O): nitration of the aromatic ring with nitric acid | -26.0 | -24.4
- O=C(CCF)NO + chlorine (ClCl) → O=C(NO)C(Cl)CF + hydrogen chloride (Cl): chlorination of a saturated carbon | -26.3 | -25.7
- CC(C)CNS(=O)(=O)CBr + ammonia (N) → CC(C)CNS(=O)(=O)CN + hydrogen bromide (Br): exchange of bromine for amino | -1.0 | -0.6
- O=[N+]([O-])OC1CCCCC1 + water (O) → cyclohexanol (OC1CCCCC1) + nitric acid (O[N+](=O)[O-]): hydrolysis of the nitrate | 6.4 | 4.9
- O=S(=O)(c1ccccc1)c1ccnnc1 + nitric acid (O[N+](=O)[O-]) → O=[N+]([O-])c1cc(S(=O)(=O)c2ccccc2)cnn1 + water (O): nitration of the aromatic ring with nitric acid | -23.7 | -22.1
- NCc1ccc(C(F)(F)F)nn1 + chlorine (ClCl) → NCc1cc(Cl)c(C(F)(F)F)nn1 + hydrogen chloride (Cl): chlorination of the aromatic ring | -25.3 | -24.6
- OCc1ccc(Br)cc1 + chlorine (ClCl) → OCc1ccc(Br)cc1Cl + hydrogen chloride (Cl): chlorination of the aromatic ring | -29.1 | -28.2
- COC(=O)C(C)=C=O + chlorine (ClCl) → COC(=O)C(=C=O)CCl + hydrogen chloride (Cl): chlorination of a saturated carbon | -26.6 | -25.9
- CC(C)(CS)C1CC1 + hydrogen ([H][H]) → CC(C)C(C)(C)CS: opening of the three-membered ring with hydrogen | -35.7 | -27.6